## Bond dissociation enthalpy by substituent, calculated (isolated molecules, 298.15 K, ±0.5 kcal/mol)

| substituent | molecule | product | bond dissociation enthalpy (kcal/mol) |
| --- | --- | --- | --- |
| tert-butyl | CC(C)(C)NC(=O)NCO | CC(C)(C)N[C]=O + [NH]CO | 95.0 |
| dimethylphosphino | CP(C)NC(=O)NCO | CP(C)N[C]=O + [NH]CO | 96.0 |
| aminomethyl | NCNC(=O)NCO | NCN[C]=O + [NH]CO | 96.3 |
| H | NC(=O)NCO | N[C]=O + [NH]CO | 96.5 |
| carboxymethyl | O=C(O)CNC(=O)NCO | O=[C]NCC(=O)O + [NH]CO | 96.6 |
| methoxymethyl | COCNC(=O)NCO | COCN[C]=O + [NH]CO | 96.7 |
| 2-oxopropyl | CC(=O)CNC(=O)NCO | CC(=O)CN[C]=O + [NH]CO | 97.0 |
| silyl | O=C(N[SiH3])NCO | O=[C]N[SiH3] + [NH]CO | 97.8 |
| hydroxymethyl | O=C(NCO)NCO | O=[C]NCO + [NH]CO | 98.5 |
| acetyl | CC(=O)NC(=O)NCO | CC(=O)N[C]=O + [NH]CO | 101.3 |

| substituent | molecule | product | bond dissociation enthalpy (kcal/mol) |
| --- | --- | --- | --- |
| acetoxy | CC(=O)Oc1cccc(S(=O)(=O)NCS)c1 | CC(=O)Oc1cccc(S(=O)(=O)N[CH]S)c1 + [H] | 91.0 |
| hydroxymethyl | O=S(=O)(NCS)c1cccc(CO)c1 | O=S(=O)(N[CH]S)c1cccc(CO)c1 + [H] | 91.8 |
| formyl | O=Cc1cccc(S(=O)(=O)NCS)c1 | O=Cc1cccc(S(=O)(=O)N[CH]S)c1 + [H] | 91.9 |
| amino | Nc1cccc(S(=O)(=O)NCS)c1 | Nc1cccc(S(=O)(=O)N[CH]S)c1 + [H] | 91.9 |
| bromo | O=S(=O)(NCS)c1cccc(Br)c1 | O=S(=O)(N[CH]S)c1cccc(Br)c1 + [H] | 91.9 |
| cyano | N#Cc1cccc(S(=O)(=O)NCS)c1 | N#Cc1cccc(S(=O)(=O)N[CH]S)c1 + [H] | 91.9 |
| chloro | O=S(=O)(NCS)c1cccc(Cl)c1 | O=S(=O)(N[CH]S)c1cccc(Cl)c1 + [H] | 91.9 |
| trifluoromethyl | O=S(=O)(NCS)c1cccc(C(F)(F)F)c1 | O=S(=O)(N[CH]S)c1cccc(C(F)(F)F)c1 + [H] | 92.0 |
| carbamoyl | NC(=O)c1cccc(S(=O)(=O)NCS)c1 | NC(=O)c1cccc(S(=O)(=O)N[CH]S)c1 + [H] | 92.0 |
| methylsulfonyl | CS(=O)(=O)c1cccc(S(=O)(=O)NCS)c1 | CS(=O)(=O)c1cccc(S(=O)(=O)N[CH]S)c1 + [H] | 92.3 |
| nitro | O=[N+]([O-])c1cccc(S(=O)(=O)NCS)c1 | O=[N+]([O-])c1cccc(S(=O)(=O)N[CH]S)c1 + [H] | 92.5 |
| carboxy | O=C(O)c1cccc(S(=O)(=O)NCS)c1 | O=C(O)c1cccc(S(=O)(=O)N[CH]S)c1 + [H] | 92.6 |

| substituent | molecule | product | bond dissociation enthalpy (kcal/mol) |
| --- | --- | --- | --- |
| ethynyl | C#CCC(C)C#C | C#CC[C](C)C#C + [H] | 88.0 |
| methoxycarbonyl | C#CCC(C)C(=O)OC | C#CC[C](C)C(=O)OC + [H] | 91.8 |
| methylthio | C#CCC(C)SC | C#CC[C](C)SC + [H] | 93.2 |
| mercapto | C#CCC(C)S | C#CC[C](C)S + [H] | 93.5 |
| acetamido | C#CCC(C)NC(C)=O | C#CC[C](C)NC(C)=O + [H] | 96.4 |
| chloro | C#CCC(C)Cl | C#CC[C](C)Cl + [H] | 97.4 |
| isopropyl | C#CCC(C)C(C)C | C#CC[C](C)C(C)C + [H] | 97.8 |
| methyl | C#CCC(C)C | C#CC[C](C)C + [H] | 97.9 |
| bromo | C#CCC(C)Br | C#CC[C](C)Br + [H] | 98.3 |
| fluoro | C#CCC(C)F | C#CC[C](C)F + [H] | 99.2 |
| methylsulfonyloxy | C#CCC(C)OS(C)(=O)=O | C#CC[C](C)OS(C)(=O)=O + [H] | 99.6 |
| sulfooxy | C#CCC(C)OS(=O)(=O)O | C#CC[C](C)OS(=O)(=O)O + [H] | 100.5 |